# Bond lengths and angles of CO[C@@H]1NCCC[C@]1(C(F)F)[C@H](O)C(C)C, calculated (gas phase, atoms numbered as in the SMILES, hydrogens last)

bond: length (Å)
C1-O2: 1.412
O2-C3: 1.432
C3-N4: 1.436
N4-C5: 1.461
C5-C6: 1.518
C6-C7: 1.527
C7-C8: 1.545
C8-C9: 1.529
C9-F10: 1.363
C9-F11: 1.365
C8-C12: 1.559
C12-O13: 1.419
C12-C14: 1.541
C14-C15: 1.526
C14-C16: 1.527
C8-C3: 1.538
C1-H17: 1.094
C1-H18: 1.093
C1-H19: 1.086
C3-H20: 1.091
N4-H21: 1.009
C5-H22: 1.097
C5-H23: 1.089
C6-H24: 1.091
C6-H25: 1.090
C7-H26: 1.088
C7-H27: 1.091
C9-H28: 1.085
C12-H29: 1.091
O13-H30: 0.964
C14-H31: 1.089
C15-H32: 1.088
C15-H33: 1.090
C15-H34: 1.090
C16-H35: 1.090
C16-H36: 1.090
C16-H37: 1.090

angle: value (degrees)
C1-O2-C3: 112.8
O2-C3-N4: 114.2
O2-C3-C8: 107.0
N4-C3-C8: 109.7
C3-N4-C5: 114.0
N4-C5-C6: 108.3
C5-C6-C7: 110.5
C6-C7-C8: 114.2
C7-C8-C9: 107.6
C7-C8-C12: 107.4
C7-C8-C3: 109.1
C9-C8-C12: 110.6
C9-C8-C3: 106.6
C12-C8-C3: 115.3